Conformers, computed (gas phase, atoms numbered as in the SMILES, hydrogens last, from a machine-learned potential, ±0.004 eV)

CSC/N=C/CCN:

conformer	shape	energy above the lowest (eV)
1	C1-S2-C3-N4 -66°; S2-C3-N4-C5 -108°; N4-C5-C6-C7 -101°; C5-C6-C7-N8 64°; C6-C7-N8-H19 60°	0.000
2	C1-S2-C3-N4 -66°; S2-C3-N4-C5 -115°; N4-C5-C6-C7 -3°; C5-C6-C7-N8 178°; C6-C7-N8-H19 -175°	0.030
3	C1-S2-C3-N4 -170°; S2-C3-N4-C5 -109°; N4-C5-C6-C7 -1°; C5-C6-C7-N8 -67°; C6-C7-N8-H19 72°	0.050
4	C1-S2-C3-N4 65°; S2-C3-N4-C5 114°; N4-C5-C6-C7 -115°; C5-C6-C7-N8 -174°; C6-C7-N8-H19 178°	0.050
5	C1-S2-C3-N4 -65°; S2-C3-N4-C5 -114°; N4-C5-C6-C7 -112°; C5-C6-C7-N8 -177°; C6-C7-N8-H19 -176°	0.060

CSC/N=C\CCN:

conformer	shape	energy above the lowest (eV)
1	C1-S2-C3-N4 -52°; S2-C3-N4-C5 -78°; N4-C5-C6-C7 129°; C5-C6-C7-N8 -54°; C6-C7-N8-H19 -172°	0.000
2	C1-S2-C3-N4 62°; S2-C3-N4-C5 86°; N4-C5-C6-C7 -165°; C5-C6-C7-N8 60°; C6-C7-N8-H19 -180°	0.018
3	C1-S2-C3-N4 -62°; S2-C3-N4-C5 -82°; N4-C5-C6-C7 -113°; C5-C6-C7-N8 65°; C6-C7-N8-H19 61°	0.033
4	C1-S2-C3-N4 -63°; S2-C3-N4-C5 -80°; N4-C5-C6-C7 112°; C5-C6-C7-N8 175°; C6-C7-N8-H19 172°	0.048

O=C(N[C@H]1CCOCS1)c1ocnc1Br:

conformer	shape	energy above the lowest (eV)
1	O1-C2-N3-C4 -7°; C2-N3-C4-C5 75°; O1-C2-C10-O11 -1°; N3 on C4 axial	0.000
2	O1-C2-N3-C4 -9°; C2-N3-C4-C5 74°; O1-C2-C10-O11 177°; N3 on C4 axial	0.017
3	O1-C2-N3-C4 -7°; C2-N3-C4-C5 132°; O1-C2-C10-O11 178°; N3 on C4 equatorial	0.019
4	O1-C2-N3-C4 2°; C2-N3-C4-C5 87°; O1-C2-C10-O11 -3°; N3 on C4 equatorial	0.027
5	O1-C2-N3-C4 -10°; C2-N3-C4-C5 149°; O1-C2-C10-O11 -8°; N3 on C4 axial	0.029

CO/C=C\OCc1cccs1:

conformer	shape	energy above the lowest (eV)
1	C1-O2-C3-C4 149°; C3-C4-O5-C6 -25°; C4-O5-C6-C7 -61°; O5-C6-C7-C8 134°	0.000
2	C1-O2-C3-C4 134°; C3-C4-O5-C6 -7°; C4-O5-C6-C7 -69°; O5-C6-C7-C8 -20°	0.012
3	C1-O2-C3-C4 -176°; C3-C4-O5-C6 -157°; C4-O5-C6-C7 66°; O5-C6-C7-C8 -126°	0.050
4	C1-O2-C3-C4 -164°; C3-C4-O5-C6 140°; C4-O5-C6-C7 -73°; O5-C6-C7-C8 -22°	0.064

CC[C@H]1CN[C@H](O[C@H]2CC[C@@H]3CCC[C@@H]3[C@@H]2O)[C@H]1S(N)(=O)=O:

conformer	shape	energy above the lowest (eV)
1	C1-C2-C3-C4 172°; N5-C6-O7-C8 73°; C6-O7-C8-C9 130°; C15-C16-O17-H47 -147°; C6-C18-S19-N20 -63°; O7 on C8 equatorial; C12 on C11 equatorial; C14 on C15 axial; O17 on C16 equatorial; hydrogen bond O17-H···N5 1.86 Å	0.000
2	C1-C2-C3-C4 64°; N5-C6-O7-C8 74°; C6-O7-C8-C9 130°; C15-C16-O17-H47 -147°; C6-C18-S19-N20 -172°; O7 on C8 equatorial; C12 on C11 equatorial; C14 on C15 axial; O17 on C16 equatorial; hydrogen bond O17-H···N5 1.86 Å	0.017
3	C1-C2-C3-C4 -35°; N5-C6-O7-C8 84°; C6-O7-C8-C9 143°; C15-C16-O17-H47 -170°; C6-C18-S19-N20 -63°; O7 on C8 equatorial; C12 on C11 equatorial; C14 on C15 axial; O17 on C16 equatorial; hydrogen bond O17-H···N5 1.85 Å	0.132
4	C1-C2-C3-C4 71°; N5-C6-O7-C8 89°; C6-O7-C8-C9 -50°; C15-C16-O17-H47 -58°; C6-C18-S19-N20 -75°; O7 on C8 equatorial; C12 on C11 equatorial; C14 on C15 axial; O17 on C16 equatorial; hydrogen bond N20-H···O17 1.92 Å	0.165
5	C1-C2-C3-C4 65°; N5-C6-O7-C8 143°; C6-O7-C8-C9 86°; C15-C16-O17-H47 -174°; C6-C18-S19-N20 -61°; O7 on C8 equatorial; C12 on C11 equatorial; C14 on C15 axial; O17 on C16 equatorial; hydrogen bond O17-H···O7 2.24 Å	0.183

CC[C@H]1CN[C@H](O[C@@H]2CC[C@@H]3CCC[C@H]3[C@H]2O)[C@H]1S(N)(=O)=O:

conformer	shape	energy above the lowest (eV)
1	C1-C2-C3-C4 151°; N5-C6-O7-C8 55°; C6-O7-C8-C9 177°; C15-C16-O17-H47 -162°; C6-C18-S19-N20 -66°; O7 on C8 axial; C12 on C11 equatorial; C14 on C15 equatorial; O17 on C16 axial; hydrogen bond N20-H···O7 2.24 Å	0.000
2	C1-C2-C3-C4 72°; N5-C6-O7-C8 108°; C6-O7-C8-C9 -83°; C15-C16-O17-H47 57°; C6-C18-S19-N20 -81°; hydrogen bond N20-H···O17 2.00 Å	0.055
3	C1-C2-C3-C4 62°; N5-C6-O7-C8 83°; C6-O7-C8-C9 -98°; C15-C16-O17-H47 173°; C6-C18-S19-N20 -55°	0.069
4	C1-C2-C3-C4 162°; N5-C6-O7-C8 84°; C6-O7-C8-C9 -97°; C15-C16-O17-H47 172°; C6-C18-S19-N20 -54°	0.088
5	C1-C2-C3-C4 64°; N5-C6-O7-C8 -66°; C6-O7-C8-C9 -123°; C15-C16-O17-H47 -57°; C6-C18-S19-N20 -56°; O7 on C8 axial; C12 on C11 equatorial; C14 on C15 equatorial; O17 on C16 axial	0.093